**Computed tautomeric equilibria (isolated molecules, 298.15 K, ±2 kJ/mol)**

tautomer A: tautomer B; ΔH (A to B) (kJ/mol); ΔG (A to B) (kJ/mol)
- COC(=O)c1c[nH]c(NC(C)=O)n1: C=C(O)Nc1ncc(C(=O)OC)[nH]1; 97.2; 98.8
- COC(=O)c1c[nH]c(NC(C)=O)n1: COC(O)=C1C=NC(N=C(C)O)=N1; 127.1; 131.6
- COC(=O)c1c[nH]c(NC(C)=O)n1: COC(=O)c1cnc(N=C(C)O)[nH]1; 7.6; 11.2
- COC(=O)c1c[nH]c(NC(C)=O)n1: COC(=O)c1c[nH]c(N=C(C)O)n1; 16.5; 20.0
- CCc1cc(Cc2ccccc2)n[nH]1: CCc1cc(Cc2ccccc2)[nH]n1; -1.0; -0.7